**Computed conformers (gas phase, atoms numbered as in the SMILES, hydrogens last, machine-learned potential, ±0.1 kcal/mol)**

**CS[C@H](O)C[C@]1(NC(C)=O)CCC[C@H](O[C@@H](C)F)S1**

conformer	shape	energy above the lowest (kcal/mol)
1	C1-S2-C3-O4 -61°; S2-C3-O4-H24 -77°; S2-C3-C5-C6 174°; C3-C5-C6-N7 165°; C5-C6-N7-C8 -66°	0.00
2	C1-S2-C3-O4 66°; S2-C3-O4-H24 -100°; S2-C3-C5-C6 -155°; C3-C5-C6-N7 -45°; C5-C6-N7-C8 -54°; C5 on C6 equatorial; N7 on C6 axial; O15 on C14 equatorial; hydrogen bond O4-H···O10 2.25 Å	0.11
3	C1-S2-C3-O4 70°; S2-C3-O4-H24 42°; S2-C3-C5-C6 -83°; C3-C5-C6-N7 176°; C5-C6-N7-C8 -64°; C5 on C6 equatorial; N7 on C6 axial; O15 on C14 equatorial	0.38
4	C1-S2-C3-O4 -58°; S2-C3-O4-H24 -66°; S2-C3-C5-C6 -160°; C3-C5-C6-N7 -49°; C5-C6-N7-C8 -57°	2.09
5	C1-S2-C3-O4 -62°; S2-C3-O4-H24 -59°; S2-C3-C5-C6 57°; C3-C5-C6-N7 -63°; C5-C6-N7-C8 -64°; C5 on C6 equatorial; N7 on C6 axial; O15 on C14 equatorial	2.20

**CS[C@H](O)C[C@]1(NC(C)=O)CCC[C@@H](O[C@@H](C)F)S1**

conformer	shape	energy above the lowest (kcal/mol)
1	C1-S2-C3-O4 -62°; S2-C3-O4-H24 -67°; S2-C3-C5-C6 56°; C3-C5-C6-N7 -66°; C5-C6-N7-C8 -60°; C5 on C6 axial; N7 on C6 equatorial; O15 on C14 equatorial	0.00
2	C1-S2-C3-O4 64°; S2-C3-O4-H24 48°; S2-C3-C5-C6 -179°; C3-C5-C6-N7 -70°; C5-C6-N7-C8 -61°	0.81
3	C1-S2-C3-O4 67°; S2-C3-O4-H24 45°; S2-C3-C5-C6 -166°; C3-C5-C6-N7 53°; C5-C6-N7-C8 51°; C5 on C6 axial; N7 on C6 equatorial; O15 on C14 equatorial	1.70
4	C1-S2-C3-O4 67°; S2-C3-O4-H24 51°; S2-C3-C5-C6 -146°; C3-C5-C6-N7 68°; C5-C6-N7-C8 -176°; C5 on C6 axial; N7 on C6 equatorial; O15 on C14 equatorial	3.26
5	C1-S2-C3-O4 -59°; S2-C3-O4-H24 -60°; S2-C3-C5-C6 71°; C3-C5-C6-N7 69°; C5-C6-N7-C8 -86°; hydrogen bond O4-H···O10 1.74 Å	4.20

**C=Cc1ccc([C@H]2CO2)s1**

conformer	shape	energy above the lowest (kcal/mol)
1	C1-C2-C3-C4 178°; C5-C6-C7-C8 -58°	0.00
2	C1-C2-C3-C4 -179°; C5-C6-C7-C8 71°	1.52
3	C1-C2-C3-C4 2°; C5-C6-C7-C8 72°	2.72

**C#Cc1cnc2c(n1)CC[C@H](C(N)=O)[C@]2(C=O)P(C)C**

conformer	shape	energy above the lowest (kcal/mol)
1	C10-C11-C12-N13 -105°; C11-C12-N13-H28 -175°; C11-C15-C16-O17 -27°; C11-C15-P18-C19 45°	0.00
2	C10-C11-C12-N13 96°; C11-C12-N13-H28 21°; C11-C15-C16-O17 -24°; C11-C15-P18-C19 -109°	0.07
3	C10-C11-C12-N13 92°; C11-C12-N13-H28 -174°; C11-C15-C16-O17 -25°; C11-C15-P18-C19 47°	0.30
4	C10-C11-C12-N13 154°; C11-C12-N13-H28 16°; C11-C15-C16-O17 -20°; C11-C15-P18-C19 165°; hydrogen bond N13-H···O17 2.00 Å	1.37
5	C10-C11-C12-N13 141°; C11-C12-N13-H28 168°; C11-C15-C16-O17 -32°; C11-C15-P18-C19 172°	1.61

**C#Cc1cnc2c(n1)CC[C@H](C(N)=O)[C@@]2(C=O)P(C)C**

conformer	shape	energy above the lowest (kcal/mol)
1	C10-C11-C12-N13 85°; C11-C12-N13-H28 23°; C11-C15-C16-O17 31°; C11-C15-P18-C19 -57°	0.00
2	C10-C11-C12-N13 153°; C11-C12-N13-H28 20°; C11-C15-C16-O17 96°; C11-C15-P18-C19 82°	3.23
3	C10-C11-C12-N13 -64°; C11-C12-N13-H28 -179°; C11-C15-C16-O17 22°; C11-C15-P18-C19 -60°; hydrogen bond N13-H···O17 1.87 Å	4.68

**C[C@H]1CNCC[C@H]1Cc1nnnc2c1CCC2**

conformer	shape	energy above the lowest (kcal/mol)
1	C6-C7-C8-C9 -62°; C7-C8-C9-N10 -63°; C1 on C2 equatorial; C8 on C7 axial	0.00
2	C6-C7-C8-C9 -67°; C7-C8-C9-N10 -69°; C1 on C2 equatorial; C8 on C7 axial	0.34
3	C6-C7-C8-C9 -158°; C7-C8-C9-N10 -119°; C1 on C2 equatorial; C8 on C7 axial	1.68
4	C6-C7-C8-C9 -59°; C7-C8-C9-N10 -71°	4.27
5	C6-C7-C8-C9 -173°; C7-C8-C9-N10 -111°	4.64